Conformers of NC(=O)c1ccno1 (calculated, gas phase, atoms numbered as in the SMILES, hydrogens last, ±0.1 kcal/mol)

conformer	shape	energy above the lowest (kcal/mol)
1	H9-N1-C2-O3 178°; N1-C2-C4-C5 -179°	0.00
2	H9-N1-C2-O3 -176°; N1-C2-C4-C5 -1°	4.67